**Calculated conformers (isolated molecules, atoms numbered as in the SMILES, hydrogens last, ±0.4 kJ/mol)**

O=CN([C@H]1CNC[C@H]2CSC[C@H]2[C@H]([N+](=O)[O-])C1)[C@@]12NCO[C@H]1CS2:

{"conformer": "1", "shape": "O1-C2-N3-C4 3°; C2-N3-C4-C5 -63°; C12-C13-N14-O15 121°; C2-N3-C18-N19 -106°", "energy_above_the_lowest_kj_per_mol": 0.00}
{"conformer": "2", "shape": "O1-C2-N3-C4 3°; C2-N3-C4-C5 -64°; C12-C13-N14-O15 -61°; C2-N3-C18-N19 -93°", "energy_above_the_lowest_kj_per_mol": 1.31}
{"conformer": "3", "shape": "O1-C2-N3-C4 -6°; C2-N3-C4-C5 -59°; C12-C13-N14-O15 -61°; C2-N3-C18-N19 101°", "energy_above_the_lowest_kj_per_mol": 3.56}
{"conformer": "4", "shape": "O1-C2-N3-C4 4°; C2-N3-C4-C5 82°; C12-C13-N14-O15 122°; C2-N3-C18-N19 -115°", "energy_above_the_lowest_kj_per_mol": 3.99}

O=CN([C@H]1CNC[C@H]2CSC[C@@H]2[C@H]([N+](=O)[O-])C1)[C@@]12NCO[C@H]1CS2:

{"conformer": "1", "shape": "O1-C2-N3-C4 2°; C2-N3-C4-C5 -70°; C12-C13-N14-O15 -5°; C2-N3-C18-N19 -93°; hydrogen bond N19-H···O16 2.13 Å", "energy_above_the_lowest_kj_per_mol": 0.00}
{"conformer": "2", "shape": "O1-C2-N3-C4 3°; C2-N3-C4-C5 -64°; C12-C13-N14-O15 -106°; C2-N3-C18-N19 -106°", "energy_above_the_lowest_kj_per_mol": 21.07}
{"conformer": "3", "shape": "O1-C2-N3-C4 -1°; C2-N3-C4-C5 159°; C12-C13-N14-O15 16°; C2-N3-C18-N19 -104°", "energy_above_the_lowest_kj_per_mol": 23.87}
{"conformer": "4", "shape": "O1-C2-N3-C4 2°; C2-N3-C4-C5 -61°; C12-C13-N14-O15 76°; C2-N3-C18-N19 -99°", "energy_above_the_lowest_kj_per_mol": 27.12}
{"conformer": "5", "shape": "O1-C2-N3-C4 178°; C2-N3-C4-C5 -66°; C12-C13-N14-O15 -105°; C2-N3-C18-N19 67°", "energy_above_the_lowest_kj_per_mol": 28.88}

O=CN(/C=N/O)c1ncns1:

{"conformer": "1", "shape": "O1-C2-N3-C4 0°; C2-N3-C4-N5 180°; C4-N5-O6-H14 179°; C2-N3-C7-N8 0°", "energy_above_the_lowest_kj_per_mol": 0.00}
{"conformer": "2", "shape": "O1-C2-N3-C4 -180°; C2-N3-C4-N5 0°; C4-N5-O6-H14 180°; C2-N3-C7-N8 180°", "energy_above_the_lowest_kj_per_mol": 1.31}
{"conformer": "3", "shape": "O1-C2-N3-C4 180°; C2-N3-C4-N5 -179°; C4-N5-O6-H14 -180°; C2-N3-C7-N8 -180°", "energy_above_the_lowest_kj_per_mol": 25.50}
{"conformer": "4", "shape": "O1-C2-N3-C4 180°; C2-N3-C4-N5 180°; C4-N5-O6-H14 180°; C2-N3-C7-N8 0°", "energy_above_the_lowest_kj_per_mol": 32.81}

O=CN(/C=N\O)c1ncns1:

{"conformer": "1", "shape": "O1-C2-N3-C4 177°; C2-N3-C4-N5 41°; C4-N5-O6-H14 174°; C2-N3-C7-N8 176°", "energy_above_the_lowest_kj_per_mol": 0.00}
{"conformer": "2", "shape": "O1-C2-N3-C4 8°; C2-N3-C4-N5 -142°; C4-N5-O6-H14 178°; C2-N3-C7-N8 25°", "energy_above_the_lowest_kj_per_mol": 19.51}
{"conformer": "3", "shape": "O1-C2-N3-C4 -5°; C2-N3-C4-N5 -61°; C4-N5-O6-H14 178°; C2-N3-C7-N8 -7°", "energy_above_the_lowest_kj_per_mol": 25.43}
{"conformer": "4", "shape": "O1-C2-N3-C4 8°; C2-N3-C4-N5 -141°; C4-N5-O6-H14 -180°; C2-N3-C7-N8 -140°", "energy_above_the_lowest_kj_per_mol": 25.73}

O=CN(CO)C(=O)c1ccccc1:

{"conformer": "1", "shape": "O1-C2-N3-C4 4°; C2-N3-C4-O5 -72°; N3-C4-O5-H17 71°; C2-N3-C6-O7 -20°; N3-C6-C8-C9 -36°", "energy_above_the_lowest_kj_per_mol": 0.00}
{"conformer": "2", "shape": "O1-C2-N3-C4 12°; C2-N3-C4-O5 96°; N3-C4-O5-H17 69°; C2-N3-C6-O7 -155°; N3-C6-C8-C9 -143°; hydrogen bond O5-H···O7 2.20 Å", "energy_above_the_lowest_kj_per_mol": 1.98}
{"conformer": "3", "shape": "O1-C2-N3-C4 6°; C2-N3-C4-O5 -68°; N3-C4-O5-H17 70°; C2-N3-C6-O7 -156°; N3-C6-C8-C9 -142°; hydrogen bond O5-H···O1 2.23 Å", "energy_above_the_lowest_kj_per_mol": 3.48}
{"conformer": "4", "shape": "O1-C2-N3-C4 5°; C2-N3-C4-O5 63°; N3-C4-O5-H17 -72°; C2-N3-C6-O7 -157°; N3-C6-C8-C9 44°; hydrogen bond O5-H···O1 2.27 Å", "energy_above_the_lowest_kj_per_mol": 5.50}

O=CN(Cc1ccccc1Cl)c1ncco1:

{"conformer": "1", "shape": "O1-C2-N3-C4 -1°; C2-N3-C4-C5 103°; N3-C4-C5-C6 -13°; C2-N3-C12-N13 -9°", "energy_above_the_lowest_kj_per_mol": 0.00}
{"conformer": "2", "shape": "O1-C2-N3-C4 -1°; C2-N3-C4-C5 105°; N3-C4-C5-C6 -39°; C2-N3-C12-N13 -5°", "energy_above_the_lowest_kj_per_mol": 0.92}
{"conformer": "3", "shape": "O1-C2-N3-C4 3°; C2-N3-C4-C5 -102°; N3-C4-C5-C6 48°; C2-N3-C12-N13 -175°", "energy_above_the_lowest_kj_per_mol": 2.25}
{"conformer": "4", "shape": "O1-C2-N3-C4 0°; C2-N3-C4-C5 -126°; N3-C4-C5-C6 -114°; C2-N3-C12-N13 23°", "energy_above_the_lowest_kj_per_mol": 3.58}
{"conformer": "5", "shape": "O1-C2-N3-C4 -1°; C2-N3-C4-C5 -76°; N3-C4-C5-C6 -54°; C2-N3-C12-N13 173°", "energy_above_the_lowest_kj_per_mol": 5.15}